A relaxed molecule: calculated positions (Å); atoms in no particular order

atom x y z
H1 2.148 1.290 0.444
H2 1.332 -1.754 -1.855
H3 -0.365 2.582 -0.249
H4 -2.438 1.451 -0.503
O5 -1.119 2.851 0.282
C6 -1.194 0.525 0.954
H7 -0.743 0.650 1.931
H8 2.079 0.631 -1.208
C9 2.291 0.396 -0.162
H10 0.774 -3.010 -0.733
H11 2.484 -2.586 -0.793
C12 -0.399 -0.290 -0.042
H13 3.335 0.097 -0.076
H14 -2.725 2.012 1.147
C15 1.473 -2.186 -0.863
H16 -0.500 0.010 -1.082
C17 -1.649 -0.853 0.596
P18 1.210 -0.949 0.469
H19 -2.523 -0.948 -0.032
H20 -1.525 -1.632 1.333
C21 -1.950 1.713 0.443

Bonds of each atom but hydrogen, with their lengths:
O5: H3 0.961, C21 1.418
C6: H7 1.083, C12 1.513, C17 1.495, C21 1.498
C9: H1 1.089, H8 1.093, H13 1.089, P18 1.837
C12: C6 1.513, H16 1.087, C17 1.512, P18 1.812
C15: H2 1.091, H10 1.088, H11 1.090, P18 1.837
C17: C6 1.495, C12 1.512, H19 1.080, H20 1.080
P18: C9 1.837, C12 1.812, C15 1.837
C21: H4 1.096, O5 1.418, C6 1.498, H14 1.089

SMILES: CP(C)[C@H]1C[C@@H]1CO

Atoms in the order of the SMILES: C15, P18, C9, C12, C17, C6, C21, O5